**Conformers of CSc1cccc(/C=C/CBr)c1 (computed, gas phase, atoms numbered as in the SMILES, hydrogens last, ±0.1 kcal/mol)**

conformer  shape                                                       ΔE (kcal/mol)
1          C1-S2-C3-C4 -179°; C6-C7-C8-C9 -177°; C8-C9-C10-Br11 -114°  0.00
2          C1-S2-C3-C4 -1°; C6-C7-C8-C9 -15°; C8-C9-C10-Br11 -115°     0.10
3          C1-S2-C3-C4 1°; C6-C7-C8-C9 -6°; C8-C9-C10-Br11 114°        0.11
4          C1-S2-C3-C4 53°; C6-C7-C8-C9 17°; C8-C9-C10-Br11 113°       1.14
5          C1-S2-C3-C4 88°; C6-C7-C8-C9 -6°; C8-C9-C10-Br11 113°       1.27